Calculated geometry (gas phase, Å, at the energy minimum)

23
C8H12N2S
N -1.102 -0.711 -3.343
S -0.628 0.711 -2.656
H 2.009 3.526 0.373
C -0.452 0.073 -1.084
H 0.205 -2.782 0.040
H -1.540 -2.782 0.185
H 0.620 0.385 2.131
H 0.440 3.311 1.139
H 1.805 2.299 1.631
H -1.410 -2.653 -2.709
H 1.741 1.435 -0.697
H -0.894 1.386 0.519
C 0.458 -0.137 1.188
C -0.023 0.854 0.120
C -0.669 -2.129 0.119
C -1.123 -1.651 -2.419
C -0.758 -1.263 -1.103
H -0.271 -1.888 2.227
N 0.926 1.880 -0.291
H 1.422 -0.550 0.870
C -0.552 -1.267 1.376
C 1.323 2.785 0.776
H -1.528 -0.833 1.608
SMILES: CN[C@@H]1CCCc2cnsc21

18
C7H9NO
H -0.700 -0.648 1.468
N -2.828 -1.585 -0.562
C 0.133 -0.273 -1.727
H 0.315 -1.169 -2.310
C -1.304 0.193 -1.733
H -0.056 1.561 0.341
C 0.847 -0.285 2.827
C 0.702 0.818 0.589
H 1.763 0.245 3.056
H -1.398 1.144 -1.215
C -2.173 -0.792 -1.090
H -1.639 0.344 -2.759
H 1.582 1.364 0.932
O 1.109 0.749 -1.896
H 1.899 -0.645 -0.517
C 0.214 -0.099 1.670
C 1.069 0.041 -0.647
H 0.464 -0.963 3.574
SMILES: C=CC[C@@H]1O[C@@H]1CC#N

29
C11H16O2
H 1.566 3.164 2.827
H 3.225 2.691 2.364
H 0.964 -1.708 -2.379
H -0.694 -2.459 0.996
C 1.540 1.316 -2.486
O -0.172 2.520 0.990
C -1.972 -1.587 -0.512
C 0.225 -2.084 -1.673
C 0.669 0.856 -1.791
H 2.301 1.730 -3.100
H -2.298 -2.054 1.567
H -1.205 0.992 -0.908
H -2.331 -2.551 -0.876
C 0.542 1.549 1.020
H -1.780 0.359 1.455
C -0.966 -0.370 1.434
C -1.485 -1.709 0.928
C 0.140 0.181 0.527
H 0.746 -2.333 -0.749
H -0.588 -0.462 2.454
H -2.824 -0.900 -0.536
O 1.784 1.559 1.527
H -1.344 -0.861 -2.424
H 1.015 -0.467 0.565
C 2.210 2.836 2.015
C -0.886 -1.063 -1.453
H -0.193 -3.007 -2.074
H 2.177 3.572 1.216
C -0.366 0.290 -0.924
SMILES: C#C[C@@H]1[C@@H](C(=O)OC)CCC[C@@H]1C

29
C11H16O2
H -1.130 -0.140 -1.785
C 1.116 1.139 -2.586
H -1.314 2.906 0.981
H 0.287 1.268 -3.284
C -0.305 -0.293 -1.078
C -0.961 -0.488 0.305
H -1.002 2.362 -1.416
C -1.665 0.798 0.759
C -0.752 2.016 0.694
O 1.094 -0.398 1.590
H 1.492 -3.427 -2.012
O -0.404 -2.009 2.016
H -1.697 -1.286 0.221
H 1.438 0.799 -0.490
H 1.745 2.027 -2.646
H 1.703 0.281 -2.912
C 0.981 -2.533 -1.754
H 0.641 -1.707 3.786
C 0.597 0.951 -1.168
H -0.000 -3.344 3.468
H 1.443 -2.749 2.600
C 0.485 -2.478 3.035
H 0.066 1.902 1.406
H 0.470 3.054 -0.755
C 0.041 -0.933 1.346
H -2.520 0.955 0.097
C 0.398 -1.515 -1.473
C -0.183 2.181 -0.709
H -2.064 0.660 1.765
SMILES: C#C[C@H]1[C@@H](C(=O)OC)CCC[C@@H]1C

11
C5H5F
C -1.282 -0.023 0.332
H 3.060 1.505 0.926
F 0.255 -1.899 0.462
C -0.098 0.291 -0.579
C -0.538 -1.123 -0.323
H -0.326 0.684 -1.559
H -0.978 -1.685 -1.132
H -1.098 0.106 1.387
C 1.125 0.765 0.007
H -2.273 0.220 -0.017
C 2.153 1.159 0.496
SMILES: C#C[C@@H]1C[C@@H]1F

29
C10H12N6O
C 0.297 1.216 1.656
H 0.054 1.772 3.750
N -1.050 -1.359 -1.695
C 1.343 0.297 -0.453
C 1.251 -1.183 -0.810
C -1.233 -1.899 -2.909
O -1.923 0.771 0.989
N -0.826 1.694 0.959
H 1.571 -1.321 -1.845
H -0.741 -2.804 -3.223
H -0.099 -2.864 -0.670
C 0.636 1.288 2.985
C -0.142 -1.777 -0.638
N -1.614 3.997 1.575
C 2.232 0.153 1.880
H 3.106 -0.387 1.560
N -1.800 -0.237 -1.597
H -3.089 0.613 -3.016
N 1.269 0.519 0.979
N -2.083 -1.182 -3.622
C -2.401 -0.178 -2.775
H -1.996 0.509 0.047
H 0.536 0.863 -0.914
H -0.586 -1.481 0.311
H 2.439 0.484 4.030
H 2.287 0.703 -0.816
H 1.944 -1.745 -0.182
C -1.253 2.924 1.322
C 1.872 0.615 3.125
SMILES: N#CN(O)c1cccn1CCCn1cncn1